# Geometry, computed (gas phase, Å, at the energy minimum)

## CC(=O)OCNC(=O)NCS(C)(=O)=O, C6H12N2O5S

26
CC(=O)OCNC(=O)NCS(C)(=O)=O C6H12N2O5S
H -1.878 1.228 -1.685
H 2.275 -3.594 -1.759
H -3.277 0.343 -1.018
N -1.455 0.067 -0.025
O 1.752 -2.953 1.221
O -3.945 2.946 -0.640
H 2.412 0.498 0.196
O -3.243 1.834 1.476
H -0.736 2.863 0.792
H 0.244 -1.147 1.290
C 2.068 -0.427 0.641
O 0.375 1.036 -0.980
H -1.219 3.641 -0.745
C 2.291 -2.708 0.168
H 2.527 -0.611 1.607
C -1.534 3.369 0.257
H 2.617 -4.720 -0.421
S -2.938 2.305 0.152
N 0.656 -0.374 0.793
C -2.361 0.881 -0.776
H -1.802 -0.272 0.858
H -1.874 4.241 0.810
H 3.852 -3.566 -0.990
C 2.791 -3.723 -0.811
O 2.503 -1.455 -0.271
C -0.101 0.298 -0.138

Rotational constants (GHz): 1.808, 0.230, 0.226

## CC(=O)N[C@H](C)c1ccc(N)c2ccccc12, C14H16N2O

33
CC(=O)N[C@H](C)c1ccc(N)c2ccccc12 C14H16N2O
H -3.621 1.994 -0.465
C 0.807 0.550 -0.074
C -2.256 1.812 1.225
H 1.923 2.880 1.015
H 0.384 3.674 1.381
H -0.708 -4.521 0.564
H -1.427 1.838 -0.639
N -1.226 1.806 0.344
C 0.415 -0.813 0.122
H 0.926 -3.951 -1.156
C 0.543 -3.174 -0.510
N 2.513 -2.504 -2.468
O -2.092 1.692 2.430
H 3.341 -2.204 -2.957
C 2.326 -0.187 -1.825
H 0.861 3.413 -0.296
H -4.056 2.908 0.992
C 1.968 -1.502 -1.660
C 0.166 1.642 0.752
C -0.385 -3.497 0.448
C -0.918 -2.490 1.274
C 0.884 2.983 0.705
H -1.640 -2.745 2.037
H 3.076 0.076 -2.561
H -0.963 -0.428 1.755
C 1.739 0.827 -1.042
C -0.533 -1.182 1.111
C -3.629 1.978 0.623
H -4.259 1.162 0.969
C 0.977 -1.838 -0.687
H 2.059 1.845 -1.209
H 0.118 1.327 1.794
H 2.684 -3.374 -1.990

Rotational constants (GHz): 0.752, 0.345, 0.261

## C=C(F)CO/C=C/Br, C5H6BrFO

14
C=C(F)CO/C=C/Br C5H6BrFO
H 1.924 -0.635 -3.056
O 0.476 -0.353 0.520
H 0.624 -0.716 2.498
H 2.101 -0.990 -1.229
H -1.850 0.839 1.455
H -0.430 1.305 -0.319
C -1.162 0.353 2.124
F -0.333 0.577 -2.799
C 1.546 -0.568 -2.049
C 0.396 0.033 -1.804
H -1.291 -0.227 -0.544
C -0.299 0.233 -0.501
Br -1.679 0.394 3.932
C -0.023 -0.245 1.773

Rotational constants (GHz): 6.133, 0.373, 0.353

## C=C(F)CO/C=C\Br, C5H6BrFO

14
C=C(F)CO/C=C\Br C5H6BrFO
H 0.928 2.702 -0.863
H 0.892 -1.318 0.939
C -0.638 -0.745 2.254
C -0.027 -0.641 -1.259
C 0.585 0.716 -1.406
H 0.765 -1.396 -1.261
O -0.819 -0.738 -0.095
C 0.420 1.778 -0.637
Br -2.369 -0.077 2.509
C -0.122 -0.947 1.046
H -0.684 -0.842 -2.104
H -0.235 1.715 0.216
H -0.084 -0.963 3.150
F 1.387 0.755 -2.490

Rotational constants (GHz): 4.020, 0.510, 0.487